**Computed geometry (isolated molecules, Å, at the energy minimum)**

38
C17H17N3O
N -1.2417 1.1429 -1.5959
C 3.2352 1.2222 -0.0481
C 1.8011 3.0584 0.6918
C -2.0556 -3.5276 0.1095
H -1.9169 1.0560 -2.3458
C -2.9738 -4.0443 1.0215
C 2.3091 0.8267 -1.0057
H -3.5859 0.2796 -0.8866
N 4.4892 0.7041 0.2917
H 2.5013 -0.0245 -1.6446
H -0.1835 -1.6867 -1.1171
C 0.8842 2.6547 -0.2755
O 4.0307 2.4786 1.6181
H -3.0210 0.8282 0.6892
C 2.9586 2.3132 0.7660
H -1.5920 -1.4777 -2.1616
H 6.7285 0.8198 1.5612
H -4.6169 -3.6267 2.3349
C -2.8746 0.0712 -0.0792
H 6.3299 2.2317 2.4101
C 1.1287 1.5587 -1.1161
N 6.0113 1.3747 1.9937
C -3.9166 -3.2138 1.6224
C -3.9557 -1.8541 1.3198
H -0.0536 3.1813 -0.3816
C -3.0405 -1.3407 0.4119
H 0.4058 0.2282 -2.6125
C 4.8744 1.4755 1.2519
C -2.0951 -2.1733 -0.1911
H -2.9502 -5.0958 1.2716
H 1.6151 3.8998 1.3421
H 0.1016 1.9287 -2.9538
H -4.6843 -1.2102 1.7946
C -1.2290 -1.3792 -1.1319
H -0.7563 0.2421 0.1918
C 0.1035 1.1810 -2.1583
C -1.4459 0.0720 -0.6391
H -1.3193 -4.1747 -0.3491
SMILES: Nc1nc2cc(CNC3Cc4ccccc4C3)ccc2o1

28
C10H14O4
H 2.8306 -1.9259 -4.4165
C -0.2087 0.2391 0.3797
H 0.7417 0.6965 0.6646
C 2.4130 -1.5858 -2.3405
H -2.5094 0.3439 -0.4052
C 1.5704 -0.9875 -1.4035
H -0.2098 -0.8133 0.6702
O -2.5986 0.4378 0.5475
C -1.3701 0.9610 1.0289
H 3.2629 -2.1552 -1.9919
C -1.4233 0.7860 2.5375
C -0.1713 1.2252 3.2616
O -1.6160 -0.5781 2.8799
H 0.8706 -0.6129 -5.1873
H -0.6322 0.4553 -3.5313
C 1.0710 -0.7206 -4.1308
H -2.2639 1.3820 2.9061
H 1.7778 -1.1011 -0.3510
C 0.4745 -0.2561 -1.8478
H -1.3000 2.0290 0.7962
C 0.2248 -0.1207 -3.2133
H -2.3926 -0.8773 2.3982
O -0.3444 1.1384 4.6597
H 0.0532 2.2659 3.0312
O -0.4128 0.3697 -1.0197
H 0.6731 0.6071 2.9403
H -0.6827 0.2563 4.8365
C 2.1721 -1.4585 -3.6995
SMILES: OC[C@H](O)[C@H](O)COc1ccccc1

28
C10H14O4
H -0.8753 3.5223 1.5649
H 1.4630 -1.9939 1.7678
C -0.9464 -2.2201 -0.5997
O 1.3308 3.6806 0.2674
H 0.8758 1.8762 1.1838
C -1.3423 -3.5390 -0.3782
C 0.6922 1.7236 -0.9526
O 2.0786 1.5228 -1.2113
C -0.7406 -4.3075 0.6058
H 2.3606 0.7935 -0.6498
H -0.7357 4.4689 -0.5628
H -1.0538 -5.3281 0.7692
C -0.0436 0.4046 -0.9719
H -2.1306 -3.9582 -0.9873
H -1.5452 2.1187 0.7311
C 0.6791 -2.4417 1.1739
H -1.4303 -1.6413 -1.3706
H 2.1475 3.4275 -0.1752
C 0.2741 -3.7494 1.3817
O -1.3753 3.7625 -0.4341
C 0.5411 2.5030 0.3500
C -0.8736 2.9683 0.6229
O 0.5292 -0.3976 0.0505
H 0.3170 2.3405 -1.7678
H 0.7520 -4.3371 2.1525
H 0.0951 -0.0729 -1.9444
C 0.0683 -1.6766 0.1805
H -1.1117 0.5505 -0.7962
SMILES: OC[C@H](O)[C@@H](O)COc1ccccc1

19
C9H10
C 1.0415 -0.0759 1.0977
C -0.4889 -0.5213 -1.2557
H -2.3011 0.0013 0.5998
H -1.3517 -0.6642 1.9633
H -0.3335 1.6909 1.1438
H -1.2245 -2.2991 -0.1618
C 0.5466 2.8204 -2.2468
C -0.2066 0.7301 -0.8463
H 0.6718 -2.2070 1.4679
H 1.4476 -1.9026 -0.0850
C -0.2231 0.7184 0.6739
C 0.7185 -1.5181 0.6249
H 0.8480 3.6729 -2.8024
H 1.9407 0.3291 0.6385
H 1.1659 -0.0362 2.1793
C -1.3164 -0.3283 0.9260
C 0.2004 1.8419 -1.6271
H -0.4458 -0.8874 -2.2703
C -0.6894 -1.3649 -0.0197
SMILES: C#CC1=C[C@H]2CC[C@@H]1C2